# Geometry and vibrations, calculated (gas phase, Å, at the energy minimum)

## CSc1cc(CN)ccn1, C7H10N2S

20
C7H10N2S
H -2.0205 -2.0017 0.2403
C -0.7474 0.9645 0.4526
H 2.9315 -1.2245 0.3732
C 2.4395 -0.8422 -0.5232
H -3.1006 1.7491 2.0339
C 1.0011 -0.5496 -0.1877
H 2.1910 -1.5196 -2.4339
N -1.6638 0.0053 0.4973
H 2.9345 0.0997 -0.7814
H 1.2913 1.5635 0.0863
S -1.2174 2.6186 0.8220
C -1.2546 -1.2379 0.1984
C 0.5933 0.7366 0.1134
H 3.5090 -2.1254 -1.6989
H -3.4787 1.9858 0.3182
H 0.3151 -2.5825 -0.3893
C 0.0425 -1.5670 -0.1459
C -2.9641 2.4022 1.1780
N 2.5420 -1.8714 -1.5529
H -3.3439 3.3967 1.3995

Vibrational wavenumbers, cm⁻¹: 38, 62, 146, 151, 177, 190, 247, 269, 304, 429, 444, 456, 530, 622, 729, 745, 750, 833, 855, 874, 894, 983, 989, 992, 996, 1003, 1085, 1112, 1144, 1180, 1250, 1268, 1306, 1326, 1359, 1400, 1434, 1464, 1481, 1504, 1511, 1596, 1644, 1662, 3001, 3062, 3062, 3160, 3165, 3175, 3178, 3220, 3509, 3598
Zero-point energy: 428 kJ/mol
Entropy at 298.15 K (vibrations below 60 cm^-1 counted as 60): 421.1 J/(mol K)
Rotational constants (GHz): 3.002, 0.606, 0.516

## N#CC(=O)/C=C/[C@@H](O)[C@H]1CO1, C7H7NO3

18
C7H7NO3
H 1.5875 -0.4450 0.0101
O -1.1743 1.5175 0.2181
H -2.4522 0.6603 2.2925
O 1.4667 0.1198 -3.8285
C 1.5565 -0.0860 -2.6409
C -0.1508 0.7083 0.7311
N 3.5116 -1.6047 -1.7224
C -0.7278 -0.4551 1.5183
C -1.9638 -0.3042 2.2750
H -2.1611 -0.9695 3.1038
H -0.1481 1.0910 -2.0082
O -1.9564 -0.9493 0.9866
H -1.8730 0.9152 -0.0675
C 0.7732 0.1869 -0.3315
H 0.4372 1.3256 1.4166
C 0.6407 0.4546 -1.6337
C 2.6573 -0.9412 -2.1329
H -0.0229 -1.2242 1.8135

Vibrational wavenumbers, cm⁻¹: 39, 57, 93, 134, 156, 177, 259, 274, 305, 313, 378, 495, 508, 596, 641, 660, 731, 774, 796, 865, 918, 920, 998, 1020, 1044, 1103, 1163, 1171, 1176, 1234, 1250, 1275, 1293, 1333, 1338, 1424, 1445, 1530, 1690, 1733, 2268, 3040, 3130, 3145, 3152, 3214, 3231, 3745
Zero-point energy: 348 kJ/mol
Entropy at 298.15 K (vibrations below 60 cm^-1 counted as 60): 432.6 J/(mol K)
Rotational constants (GHz): 2.322, 0.527, 0.474

## N#CC(=O)/C=C\[C@@H](O)[C@@H]1CO1, C7H7NO3

18
C7H7NO3
H 1.5825 2.8109 -0.9486
C 0.0870 -0.3914 -0.9336
N -1.3454 -2.0760 4.2683
H 1.6233 0.6126 0.2950
O -0.3101 -0.3709 -2.2866
O 2.0120 0.8974 -1.7741
C -0.9117 -1.6825 3.2703
C -0.3757 -1.1623 1.9931
H 0.4994 -0.2630 -2.7996
H 0.3079 2.1302 -2.0923
C 1.1370 0.6745 -0.6694
C 1.1048 1.9450 -1.3851
O 0.7878 -1.3538 1.7141
C -1.3530 -0.4462 1.1667
C -1.1391 -0.1288 -0.1191
H -1.9272 0.3758 -0.6651
H -2.3004 -0.2127 1.6321
H 0.5210 -1.3586 -0.6662

Vibrational wavenumbers, cm⁻¹: 33, 76, 92, 129, 145, 205, 258, 272, 301, 368, 391, 470, 481, 597, 599, 660, 702, 794, 839, 854, 881, 980, 996, 1018, 1064, 1108, 1128, 1146, 1167, 1186, 1231, 1266, 1292, 1342, 1388, 1430, 1460, 1527, 1666, 1727, 2269, 3038, 3127, 3175, 3178, 3199, 3226, 3770
Zero-point energy: 348 kJ/mol
Entropy at 298.15 K (vibrations below 60 cm^-1 counted as 60): 429.1 J/(mol K)
Rotational constants (GHz): 2.833, 0.536, 0.500

## N#CC(=O)/C=C\[C@@H](O)[C@H]1CO1, C7H7NO3

18
C7H7NO3
O -0.4577 -1.5285 2.0456
C 0.3979 -0.8283 -0.1585
H -0.9958 -3.0745 0.6818
H -1.3669 0.0080 0.8888
C -0.0993 3.3042 -1.8706
C -0.7752 -0.8936 0.8029
H 1.6618 2.4556 -0.1473
H 1.2320 -2.1796 0.9154
N -0.0310 4.3489 -2.3637
H 2.0947 0.2548 0.7040
C 1.2128 0.4118 0.0943
H 0.0096 -0.8157 -1.1758
O 1.2110 -1.9713 -0.0272
C -0.1677 1.9747 -1.2248
O -1.1239 1.2593 -1.4346
H -2.4005 -2.2000 1.4936
C 0.9764 1.6493 -0.3684
C -1.3780 -2.1750 1.1444

Vibrational wavenumbers, cm⁻¹: 33, 61, 101, 128, 149, 207, 262, 273, 308, 366, 404, 463, 521, 598, 598, 663, 713, 783, 819, 853, 903, 935, 1005, 1032, 1076, 1103, 1129, 1143, 1168, 1175, 1222, 1262, 1295, 1317, 1411, 1437, 1443, 1528, 1657, 1723, 2268, 3094, 3130, 3171, 3176, 3199, 3231, 3744
Zero-point energy: 349 kJ/mol
Entropy at 298.15 K (vibrations below 60 cm^-1 counted as 60): 429.2 J/(mol K)
Rotational constants (GHz): 2.844, 0.538, 0.499

## O=C1CC[C@@H](S)C[C@@H]1Br, C6H9BrOS

18
C6H9BrOS
H -0.4579 -0.5911 -2.2313
H 0.7545 -1.0304 1.7714
Br 1.5624 -2.2831 -0.8304
H -0.2349 1.0195 -1.5571
C -0.1747 -0.0506 -1.3302
C 1.2740 -0.3504 -0.9698
H -1.1241 -1.4370 0.0034
C -0.7258 0.3794 1.0817
H 1.0345 0.6167 2.3534
H -0.7989 1.4555 0.8987
C 1.6662 0.2655 0.3630
C 0.7070 0.0266 1.5011
H 1.9700 -0.0175 -1.7324
H -2.7040 1.2916 -0.8248
C -1.1339 -0.3611 -0.1869
S -2.8548 -0.0279 -0.6518
H -1.4189 0.1453 1.8877
O 2.6594 0.9489 0.4545

Vibrational wavenumbers, cm⁻¹: 72, 88, 139, 198, 201, 258, 267, 339, 407, 421, 481, 508, 660, 694, 755, 779, 861, 896, 935, 956, 996, 1035, 1081, 1128, 1148, 1189, 1216, 1263, 1273, 1283, 1306, 1335, 1359, 1378, 1383, 1475, 1476, 1501, 1776, 2691, 3017, 3027, 3055, 3060, 3106, 3111, 3130, 3142
Zero-point energy: 370 kJ/mol
Entropy at 298.15 K (vibrations below 60 cm^-1 counted as 60): 409.4 J/(mol K)
Rotational constants (GHz): 1.332, 0.653, 0.503